Calculated isomers (isolated molecules, 298.15 K):

C8H7BrN2O (±2 kJ/mol)

isomer	relative enthalpy (kJ/mol)
N#C[C@](O)(CBr)c1ccncc1	86
COc1ccc2nc(Br)[nH]c2c1	50
OCc1nc2ccc(Br)cc2[nH]1	0

C9H14O2S (±0.9 kJ/mol)

isomer	relative enthalpy (kJ/mol)
C=C[C@H]1CC[C@H]1C(=O)OCSC	1
C=C[C@H]1CC[C@@H]1C(=O)OCSC	0

C3H7BO5 (±1.7 kJ/mol)

isomer	relative enthalpy (kJ/mol)
COOC(=O)CB(O)O	333
CC(=O)OOCB(O)O	332
O=C[C@H](O)[C@H](O)B(O)O	147
O=C(CO)OCB(O)O	104
O=C(O)[C@H](CO)B(O)O	48
COC(=O)COB(O)O	0

C6H12N2O2 (±0.8 kJ/mol)

isomer	relative enthalpy (kJ/mol)
CN(C)[C@H]1COC(=O)[C@H]1N	4
CN(C)[C@H]1COC(=O)[C@@H]1N	0

C7H10O3S (±0.9 kJ/mol)

isomer	relative enthalpy (kJ/mol)
C=CC(=O)/C=C\[C@H](O)[S@@](C)=O	9
C=CC(=O)/C=C/[C@H](O)[S@](C)=O	8
C=CC(=O)/C=C/[C@H](O)[S@@](C)=O	3
C=CC(=O)/C=C\[C@H](O)[S@](C)=O	0

C5H6N2O3 (±0.8 kJ/mol)

isomer	relative enthalpy (kJ/mol)
CC(=O)/N=C\C=C/[N+](=O)[O-]	20
CC(=O)/N=C/C=C\[N+](=O)[O-]	11
CC(=O)/N=C\C=C\[N+](=O)[O-]	9
CC(=O)/N=C/C=C/[N+](=O)[O-]	0

C20H27N3 (±1.4 kJ/mol)

isomer	relative enthalpy (kJ/mol)
C[C@H](c1cncc2ccccc12)[C@H]1CC[C@@H]2CNCN[C@@H]2CC1	19
C[C@H](c1cncc2ccccc12)[C@H]1CC[C@H]2CNCN[C@H]2CC1	18
C[C@H](c1cncc2ccccc12)[C@H]1CC[C@@H]2CNCN[C@H]2CC1	0
C[C@H](c1cncc2ccccc12)[C@H]1CC[C@H]2CNCN[C@@H]2CC1	0

C4H9O5P (±1.9 kJ/mol)

isomer	relative enthalpy (kJ/mol)
C=C[C@H](CO)OP(=O)(O)O	64
O=P(O)(O)O[C@H]1CCCO1	0